Bond lengths and angles, computed (gas phase, atoms numbered as in the SMILES, hydrogens last)

**COC/C=C/C=C\C=C/C(F)F**

bond	length (Å)
C1-O2	1.412
O2-C3	1.414
C3-C4	1.496
C4=C5	1.341
C5-C6	1.450
C6=C7	1.350
C7-C8	1.451
C8=C9	1.342
C9-C10	1.485
C10-F11	1.363
C10-F12	1.363

angle	value (degrees)
C1-O2-C3	112.3
O2-C3-C4	112.6
C3-C4-C5	124.0
C4-C5-C6	122.7
C5-C6-C7	126.8
C6-C7-C8	124.9
C7-C8-C9	126.5
C8-C9-C10	125.5
C9-C10-F11	109.7
C9-C10-F12	109.7
F11-C10-F12	106.3

**COC/C=C/C=C\C=C\C(F)F**

bond	length (Å)
C1-O2	1.412
O2-C3	1.415
C3-C4	1.496
C4=C5	1.341
C5-C6	1.450
C6=C7	1.350
C7-C8	1.449
C8=C9	1.339
C9-C10	1.482
C10-F11	1.363
C10-F12	1.362

angle	value (degrees)
C1-O2-C3	112.3
O2-C3-C4	112.4
C3-C4-C5	124.1
C4-C5-C6	122.8
C5-C6-C7	126.4
C6-C7-C8	125.7
C7-C8-C9	123.2
C8-C9-C10	121.7
C9-C10-F11	110.4
C9-C10-F12	110.5
F11-C10-F12	106.2

**COC/C=C/C=C/C=C/CCO**

bond	length (Å)
C1-O2	1.411
O2-C3	1.417
C3-C4	1.495
C4=C5	1.341
C5-C6	1.447
C6=C7	1.347
C7-C8	1.447
C8=C9	1.341
C9-C10	1.494
C10-C11	1.517
C11-O12	1.420

angle	value (degrees)
C1-O2-C3	112.3
O2-C3-C4	112.7
C3-C4-C5	123.8
C4-C5-C6	124.1
C5-C6-C7	123.7
C6-C7-C8	123.7
C7-C8-C9	123.9
C8-C9-C10	124.3
C9-C10-C11	111.8
C10-C11-O12	107.5

**COC/C=C/C=C/C=C\CCO**

bond	length (Å)
C1-O2	1.408
O2-C3	1.413
C3-C4	1.488
C4=C5	1.340
C5-C6	1.447
C6=C7	1.348
C7-C8	1.449
C8=C9	1.346
C9-C10	1.497
C10-C11	1.527
C11-O12	1.415

angle	value (degrees)
C1-O2-C3	111.3
O2-C3-C4	108.8
C3-C4-C5	123.7
C4-C5-C6	123.8
C5-C6-C7	123.5
C6-C7-C8	122.8
C7-C8-C9	126.2
C8-C9-C10	126.3
C9-C10-C11	110.9
C10-C11-O12	112.0